Tautomers, calculated (isolated molecules, 298.15 K, ±0.016 to 0.03 eV)

tautomer A: tautomer B, ΔH (A to B) (eV), ΔG (A to B) (eV), B at equilibrium (%)
- COCC1CC(=O)N1: COCC1C=C(O)N1, 1.389, 1.399, <1
- COCC1CC(=O)N1: COCC1CC(O)=N1, 0.691, 0.700, <1
- CS(=O)(=O)c1cccc(S(=O)(=O)NCC(N)=O)c1: CS(=O)(=O)c1cccc(S(=O)(=O)NCC(=N)O)c1, 0.699, 0.682, <1
- CS(=O)(=O)c1cccc(S(=O)(=O)NCC(N)=O)c1: CS(=O)(=O)c1cccc(S(=O)(=O)NC=C(N)O)c1, 0.971, 0.983, <1